Relaxed molecules: calculated positions (Å); atoms in no particular order

C1: at (0.550, 0.798, 0.971)
O2: at (-0.534, -1.690, 0.031)
C3: at (-0.411, -0.764, -0.735)
H4: at (0.661, 1.839, 1.254)
H5: at (-1.232, 1.086, -0.160)
H6: at (-0.229, -0.762, 1.714)
O7: at (-0.457, -0.915, -2.064)
C8: at (-0.235, 0.671, -0.325)
H9: at (-0.605, -1.856, -2.231)
O10: at (-0.008, 0.127, 2.028)
Cl11: at (2.253, 0.236, 0.642)
H12: at (0.244, 1.230, -1.123)

Bonds of each atom but hydrogen, with their lengths:
C1: H4 1.084, C8 1.521, O10 1.371, Cl11 1.823
O2: C3 1.208
C3: O2 1.208, O7 1.338, C8 1.503
O7: C3 1.338, H9 0.967
C8: C1 1.521, C3 1.503, H5 1.092, H12 1.086
O10: C1 1.371, H6 0.968
Cl11: C1 1.823

Double bond: O2=C3

C1 [C@@H]: H4, O10, Cl11 clockwise seen from C8

SMILES: O=C(O)C[C@@H](O)Cl

Atoms in the order of the SMILES: O2, C3, O7, C8, C1, O10, Cl11

H1: at (-2.198, -1.876, -1.871)
H2: at (-0.406, 1.474, -0.234)
H3: at (0.433, -2.023, 0.858)
H4: at (3.492, -0.016, -1.096)
C5: at (-1.375, -1.467, -1.296)
P6: at (-0.859, 0.409, 1.879)
H7: at (0.838, -0.003, -2.321)
C8: at (-0.120, -2.281, -1.199)
H9: at (0.382, -2.290, -2.173)
C10: at (0.936, -0.225, -0.183)
H11: at (1.226, 1.574, 2.387)
N12: at (2.814, -0.338, -1.775)
H13: at (0.001, 2.718, 1.796)
H14: at (-0.078, 2.084, 3.451)
C15: at (0.169, 1.837, 2.419)
C16: at (-0.438, 0.418, 0.063)
H17: at (-0.374, -3.322, -0.988)
C18: at (-2.482, 1.269, 1.820)
H19: at (3.157, -0.050, -2.682)
H20: at (1.625, 0.095, 0.608)
H21: at (-3.255, 0.589, 1.464)
H22: at (-2.750, 1.582, 2.829)
H23: at (1.543, 1.368, -1.478)
C24: at (1.511, 0.271, -1.508)
C25: at (0.820, -1.748, -0.126)
H26: at (-2.451, 0.267, -0.849)
H27: at (1.806, -2.196, -0.237)
C28: at (-1.514, -0.265, -0.732)
H29: at (-2.454, 2.150, 1.174)

Bonds of each atom but hydrogen, with their lengths:
C5: H1 1.084, C8 1.499, C28 1.335
P6: C15 1.841, C16 1.864, C18 1.838
C8: C5 1.499, H9 1.096, H17 1.092, C25 1.523
C10: C16 1.537, H20 1.097, C24 1.527, C25 1.528
N12: H4 1.012, H19 1.012, C24 1.463
C15: P6 1.841, H11 1.090, H13 1.092, H14 1.090
C16: H2 1.097, P6 1.864, C10 1.537, C28 1.502
C18: P6 1.838, H21 1.089, H22 1.090, H29 1.093
C24: H7 1.090, C10 1.527, N12 1.463, H23 1.098
C25: H3 1.093, C8 1.523, C10 1.528, H27 1.089
C28: C5 1.335, C16 1.502, H26 1.084

Double bond: C5=C28

SMILES: CP(C)[C@@H]1C=CCC[C@H]1CN

Atoms in the order of the SMILES: C18, P6, C15, C16, C28, C5, C8, C25, C10, C24, N12